## Computed conformers (gas phase, atoms numbered as in the SMILES, hydrogens last, ±0.004 eV)

### CC(=O)Nc1scnc1N(CC#N)COCF

conformer	shape	ΔE (eV)
1	C1-C2-N4-C5 176°; C2-N4-C5-S6 1°; N8-C9-N10-C11 -64°; C9-N10-C11-C12 -66°; C9-N10-C14-O15 145°	0.000
2	C1-C2-N4-C5 -178°; C2-N4-C5-S6 3°; N8-C9-N10-C11 6°; C9-N10-C11-C12 -79°; C9-N10-C14-O15 -96°; hydrogen bond N4-H···O15 1.95 Å	0.023
3	C1-C2-N4-C5 177°; C2-N4-C5-S6 -3°; N8-C9-N10-C11 -47°; C9-N10-C11-C12 81°; C9-N10-C14-O15 149°	0.028
4	C1-C2-N4-C5 -174°; C2-N4-C5-S6 -5°; N8-C9-N10-C11 76°; C9-N10-C11-C12 73°; C9-N10-C14-O15 81°	0.031
5	C1-C2-N4-C5 179°; C2-N4-C5-S6 0°; N8-C9-N10-C11 58°; C9-N10-C11-C12 163°; C9-N10-C14-O15 -73°	0.122

### FC(F)(F)O[C@H]1COCS1

conformer	shape	ΔE (eV)
1	F1-C2-O5-C6 62°; C2-O5-C6-C7 102°	0.000
2	F1-C2-O5-C6 -176°; C2-O5-C6-C7 94°	0.036
3	F1-C2-O5-C6 -173°; C2-O5-C6-C7 -48°	0.107
4	F1-C2-O5-C6 -80°; C2-O5-C6-C7 -87°	0.140

### CO[C@H]1C[C@H](Cc2ccccc2)OC1=O

conformer	shape	ΔE (eV)
1	C1-O2-C3-C4 177°; C4-C5-C6-C7 -51°; C5-C6-C7-C8 -74°	0.000
2	C1-O2-C3-C4 177°; C4-C5-C6-C7 65°; C5-C6-C7-C8 -100°	0.010
3	C1-O2-C3-C4 177°; C4-C5-C6-C7 175°; C5-C6-C7-C8 80°	0.034
4	C1-O2-C3-C4 177°; C4-C5-C6-C7 177°; C5-C6-C7-C8 88°	0.035